## Deprotonation enthalpies (computed, gas phase, 298.15 K, ±0.5 kcal/mol)

### C=Cc1cnc(S(C)(=O)=O)nc1

ion formed	atom	deprotonation enthalpy (kcal/mol)
C=Cc1cnc(S([CH2-])(=O)=O)nc1	C	361.4

### O=C(O)COC(=O)O

ion formed	atom	deprotonation enthalpy (kcal/mol)
O=C(O)COC(=O)[O-]	O	318.9
O=C([O-])COC(=O)O	O	334.9
O=C(O)[CH-]OC(=O)O	C	361.3

### CC(=O)C1NC(=O)C1C(N)=O

ion formed	atom	deprotonation enthalpy (kcal/mol)
CC(=O)C1NC(=O)[C-]1C(N)=O	C	340.7
CC(=O)C1[N-]C(=O)C1C(N)=O	N	341.1
CC(=O)C1NC(=O)C1C([NH-])=O	N	350.6
[CH2-]C(=O)C1NC(=O)C1C(N)=O	C	352.4
CC(=O)[C-]1NC(=O)C1C(N)=O	C	356.7

### O=[N+]([O-])CNCCO

ion formed	atom	deprotonation enthalpy (kcal/mol)
O=[N+]([O-])[CH-]NCCO	C	344.8
O=[N+]([O-])CNCC[O-]	O	364.0

### O=C1CC(F)CN1Cc1ccccc1

ion formed	atom	deprotonation enthalpy (kcal/mol)
O=C1[CH-]C(F)CN1Cc1ccccc1	C	359.2